Computed conformers (gas phase, atoms numbered as in the SMILES, hydrogens last, ±0.1 kcal/mol):

**CN[C@]1(CBr)C[C@@H](N[C@]2(S)CCS[C@H](C#N)[C@H]2B(O)O)[C@H](OC)O1**

conformer,shape,ΔE (kcal/mol)
1,C1-N2-C3-C4 90°; N2-C3-C4-Br5 -178°; C6-C7-N8-C9 -99°; C7-N8-C9-S10 169°; N8-C9-S10-H35 -67°; hydrogen bond O19-H···N8 2.15 Å,0.00
2,C1-N2-C3-C4 48°; N2-C3-C4-Br5 54°; C6-C7-N8-C9 -120°; C7-N8-C9-S10 70°; N8-C9-S10-H35 -174°,2.04
3,C1-N2-C3-C4 54°; N2-C3-C4-Br5 57°; C6-C7-N8-C9 -137°; C7-N8-C9-S10 -46°; N8-C9-S10-H35 -74°; N8 on C9 equatorial; S10 on C9 axial; C15 on C14 equatorial; B18 on C17 equatorial,2.93
4,C1-N2-C3-C4 64°; N2-C3-C4-Br5 -179°; C6-C7-N8-C9 -144°; C7-N8-C9-S10 68°; N8-C9-S10-H35 55°,3.75
5,C1-N2-C3-C4 51°; N2-C3-C4-Br5 -85°; C6-C7-N8-C9 -68°; C7-N8-C9-S10 69°; N8-C9-S10-H35 160°,8.56

**CCCN(C=O)CN**

conformer,shape,ΔE (kcal/mol)
1,C1-C2-C3-N4 62°; C2-C3-N4-C5 -109°; C3-N4-C5-O6 -178°; C3-N4-C7-N8 107°; N4-C7-N8-H19 61°,0.00
2,C1-C2-C3-N4 -179°; C2-C3-N4-C5 -86°; C3-N4-C5-O6 -1°; C3-N4-C7-N8 74°; N4-C7-N8-H19 55°,0.33
3,C1-C2-C3-N4 63°; C2-C3-N4-C5 -101°; C3-N4-C5-O6 171°; C3-N4-C7-N8 -95°; N4-C7-N8-H19 172°,0.39
4,C1-C2-C3-N4 61°; C2-C3-N4-C5 79°; C3-N4-C5-O6 -2°; C3-N4-C7-N8 -72°; N4-C7-N8-H19 64°,0.61
5,C1-C2-C3-N4 57°; C2-C3-N4-C5 -102°; C3-N4-C5-O6 3°; C3-N4-C7-N8 -85°; N4-C7-N8-H19 -59°,1.04